Conformers, calculated (gas phase, atoms numbered as in the SMILES, hydrogens last, ±0.4 kJ/mol):

NC/C=C\C=C/OC(F)(F)F:

conformer,shape,relative energy (kJ/mol)
1,H12-N1-C2-C3 -54°; N1-C2-C3-C4 112°; C3-C4-C5-C6 179°; C5-C6-O7-C8 -179°; C6-O7-C8-F9 60°,0.0
2,H12-N1-C2-C3 177°; N1-C2-C3-C4 126°; C3-C4-C5-C6 180°; C5-C6-O7-C8 179°; C6-O7-C8-F9 -60°,0.0
3,H12-N1-C2-C3 -177°; N1-C2-C3-C4 -35°; C3-C4-C5-C6 -177°; C5-C6-O7-C8 -173°; C6-O7-C8-F9 -179°,4.7
4,H12-N1-C2-C3 59°; N1-C2-C3-C4 122°; C3-C4-C5-C6 179°; C5-C6-O7-C8 174°; C6-O7-C8-F9 60°,5.6
5,H12-N1-C2-C3 -61°; N1-C2-C3-C4 -114°; C3-C4-C5-C6 52°; C5-C6-O7-C8 178°; C6-O7-C8-F9 60°,9.0

NC/C=C/C=C/S:

conformer,shape,relative energy (kJ/mol)
1,H8-N1-C2-C3 66°; N1-C2-C3-C4 -124°; C3-C4-C5-C6 180°; C5-C6-S7-H16 0°,0.0
2,H8-N1-C2-C3 -53°; N1-C2-C3-C4 116°; C3-C4-C5-C6 180°; C5-C6-S7-H16 0°,0.4
3,H8-N1-C2-C3 -59°; N1-C2-C3-C4 0°; C3-C4-C5-C6 180°; C5-C6-S7-H16 0°,0.7
4,H8-N1-C2-C3 68°; N1-C2-C3-C4 6°; C3-C4-C5-C6 180°; C5-C6-S7-H16 -1°,1.3
5,H8-N1-C2-C3 176°; N1-C2-C3-C4 124°; C3-C4-C5-C6 180°; C5-C6-S7-H16 -180°,1.4

NC/C=C\C=C\S:

conformer,shape,relative energy (kJ/mol)
1,H8-N1-C2-C3 -54°; N1-C2-C3-C4 111°; C3-C4-C5-C6 -180°; C5-C6-S7-H16 0°,0.0
2,H8-N1-C2-C3 177°; N1-C2-C3-C4 123°; C3-C4-C5-C6 180°; C5-C6-S7-H16 180°,1.1
3,H8-N1-C2-C3 52°; N1-C2-C3-C4 65°; C3-C4-C5-C6 176°; C5-C6-S7-H16 -1°,3.6
4,H8-N1-C2-C3 57°; N1-C2-C3-C4 123°; C3-C4-C5-C6 179°; C5-C6-S7-H16 0°,5.8
5,H8-N1-C2-C3 59°; N1-C2-C3-C4 129°; C3-C4-C5-C6 180°; C5-C6-S7-H16 -179°,7.0

NC/C=C/C=C/c1ccc(C(F)(F)F)cc1:

conformer,shape,relative energy (kJ/mol)
1,H17-N1-C2-C3 175°; N1-C2-C3-C4 125°; C3-C4-C5-C6 -179°; C5-C6-C7-C8 -172°; C9-C10-C11-F12 162°,0.0
2,H17-N1-C2-C3 -52°; N1-C2-C3-C4 117°; C3-C4-C5-C6 180°; C5-C6-C7-C8 -9°; C9-C10-C11-F12 138°,0.6
3,H17-N1-C2-C3 -60°; N1-C2-C3-C4 0°; C3-C4-C5-C6 -179°; C5-C6-C7-C8 10°; C9-C10-C11-F12 -18°,0.6
4,H17-N1-C2-C3 173°; N1-C2-C3-C4 -7°; C3-C4-C5-C6 178°; C5-C6-C7-C8 170°; C9-C10-C11-F12 -42°,0.8
5,H17-N1-C2-C3 60°; N1-C2-C3-C4 121°; C3-C4-C5-C6 -180°; C5-C6-C7-C8 172°; C9-C10-C11-F12 -16°,6.7